Computed geometry (gas phase, Å, at the energy minimum)

29
C9H18OSi
H 4.16 -0.82 -0.87
H 2.35 -3.31 -1.18
C -0.35 0.73 0.15
H -2.72 1.40 3.31
C 3.26 -1.86 -2.59
O -0.04 -0.61 0.55
H -2.54 2.98 -0.70
C 1.11 -1.14 0.08
H -1.48 0.16 3.12
Si -1.99 1.21 0.95
C -1.79 1.16 2.80
C 3.25 -2.75 -1.38
H -3.04 -1.00 0.71
H -3.31 3.30 0.85
C -3.29 0.01 0.40
H 4.18 -1.77 -3.15
H -3.39 0.01 -0.69
H 0.46 1.40 0.46
C 2.00 -0.56 -0.74
H -4.27 0.26 0.82
H 1.85 0.45 -1.08
H -1.03 1.86 3.14
C -2.39 2.95 0.38
H 1.25 -2.15 0.45
H -0.40 0.78 -0.94
H 2.35 -1.80 -3.16
H 4.17 -3.27 -1.13
H -1.59 3.65 0.64
C 3.22 -1.26 -1.20

Structure: C[Si](C)(C)CO/C=C/C1CC1